Computed geometry and vibrations (isolated molecules, Å, at the energy minimum):

C(=N/c1ccc2nncnc2c1)/[C@@H]1C[C@@H]2CCCC[C@H]2S1, C16H18N4S

Frequencies (harmonic, cm-1): 20, 24, 30, 55, 95, 118, 149, 177, 194, 250, 266, 307, 315, 325, 342, 376, 393, 415, 422, 458, 464, 479, 488, 516, 557, 561, 598, 622, 652, 695, 718, 756, 764, 791, 812, 817, 851, 861, 874, 890, 899, 932, 954, 959, 965, 969, 984, 988, 993, 1026, 1040, 1070, 1077, 1088, 1114, 1119, 1133, 1134, 1150, 1153, 1176, 1182, 1225, 1239, 1245, 1265, 1280, 1288, 1289, 1301, 1317, 1326, 1339, 1362, 1369, 1376, 1386, 1387, 1391, 1401, 1417, 1452, 1485, 1488, 1492, 1493, 1496, 1501, 1507, 1553, 1602, 1655, 1705, 2998, 3017, 3022, 3023, 3028, 3030, 3038, 3074, 3082, 3085, 3086, 3092, 3099, 3113, 3196, 3198, 3204, 3213
Zero-point energy: 201.3 kcal/mol
Entropy at 298.15 K (vibrations below 60 cm^-1 counted as 60): 554.1 J/(mol K)
Rotational constants (GHz): 0.599, 0.133, 0.122

39
C(=N/c1ccc2nncnc2c1)/[C@@H]1C[C@@H]2CCCC[C@H]2S1
H 1.45 -3.96 -1.84
H 3.21 -0.69 -2.71
H 0.24 -1.71 1.84
C -3.78 2.25 2.02
C 0.49 0.21 0.86
C 2.38 -3.77 -1.30
C -1.37 2.28 1.72
H 0.46 -2.00 -0.63
C 2.56 -1.39 -2.17
H -4.36 3.92 -2.76
C 3.22 -2.77 -2.10
C -1.49 2.73 0.43
N -2.93 3.41 -1.37
C -3.92 2.71 0.68
H 1.68 1.22 2.41
H 2.91 -4.72 -1.23
C 2.04 -3.24 0.10
N -5.17 2.91 0.20
H 1.39 -3.95 0.62
C 0.70 1.24 1.93
H 1.62 -1.45 -2.72
C 1.00 -1.17 1.27
N -0.12 2.12 2.34
S 1.46 0.70 -0.63
C 2.29 -0.92 -0.76
N -5.30 3.33 -1.03
H -0.62 2.94 -0.18
H -0.56 0.17 0.58
C -2.53 2.06 2.53
H 4.20 -2.67 -1.63
H -4.67 2.07 2.60
H 1.89 -1.07 1.89
C 1.37 -1.89 -0.02
H -2.38 1.73 3.55
H 2.96 -3.15 0.69
H 3.24 -0.86 -0.22
C -2.78 2.96 -0.10
H 3.39 -3.15 -3.11
C -4.17 3.56 -1.75

C(=N/c1ccc2nncnc2c1)/[C@@H]1C[C@H]2CCCC[C@H]2S1, C16H18N4S

Frequencies (harmonic, cm-1): 24, 27, 30, 55, 94, 124, 154, 171, 179, 253, 262, 287, 310, 337, 352, 379, 392, 406, 428, 464, 470, 495, 523, 536, 561, 597, 608, 625, 658, 701, 726, 752, 770, 791, 812, 815, 825, 862, 867, 896, 905, 923, 925, 943, 967, 970, 972, 984, 993, 1017, 1039, 1045, 1053, 1068, 1091, 1114, 1134, 1140, 1150, 1151, 1175, 1178, 1212, 1232, 1242, 1265, 1286, 1288, 1294, 1303, 1317, 1326, 1338, 1355, 1371, 1378, 1385, 1385, 1393, 1406, 1420, 1452, 1485, 1486, 1489, 1496, 1500, 1502, 1511, 1553, 1602, 1655, 1703, 3019, 3022, 3029, 3034, 3037, 3048, 3062, 3071, 3082, 3084, 3090, 3098, 3102, 3113, 3195, 3197, 3202, 3213
Zero-point energy: 201.4 kcal/mol
Entropy at 298.15 K (vibrations below 60 cm^-1 counted as 60): 553.2 J/(mol K)
Rotational constants (GHz): 0.660, 0.134, 0.123

39
C(=N/c1ccc2nncnc2c1)/[C@@H]1C[C@H]2CCCC[C@H]2S1
C -2.75 -1.41 0.23
C -4.40 -0.48 -1.87
C 4.12 1.81 -0.05
H -5.05 -0.12 -2.66
H 4.17 0.40 -1.69
H 3.92 2.82 1.86
H 4.86 -0.19 -0.20
C -5.53 0.01 1.95
C 2.47 1.23 1.74
C 2.72 -0.31 -0.28
C 1.51 0.20 -1.05
N -4.38 -0.61 1.81
N -5.98 0.32 -0.27
C 3.85 1.81 1.45
H -2.89 -1.28 -3.16
H 1.59 -0.02 -2.11
H 3.39 2.46 -0.54
N -1.20 -2.24 -1.44
H 4.61 1.21 1.96
C -3.21 -1.11 -2.14
H -5.90 0.17 2.95
H 5.10 2.23 -0.26
H -0.61 0.19 -0.50
C -0.05 -1.77 -1.13
C 2.35 -0.20 1.21
H 2.26 1.23 2.81
H -2.14 -1.76 1.04
H 2.83 -1.38 -0.50
H 1.42 1.28 -0.95
C 0.26 -0.47 -0.46
S 0.64 -0.82 1.30
C -2.37 -1.56 -1.08
H 2.97 -0.87 1.80
N -6.35 0.48 0.97
C -3.98 -0.78 0.52
H 0.81 -2.39 -1.39
C 4.03 0.39 -0.61
C -4.80 -0.31 -0.53
H 1.70 1.85 1.28